Reaction enthalpies from bond strengths (calculated, isolated molecules, 298.15 K, bond dissociation enthalpies in kJ/mol, machine-learned potential, ±1.8 kJ/mol):

CC#CC(C)C + Br (hydrogen bromide) -> CBr (bromomethane) + CC#CCC: ΔH 26 kJ/mol
  broken: C-C in CC#CC(C)C 325, Br-H in Br (hydrogen bromide) 365
  formed: C-Br in CBr (bromomethane) 294, C-H in CC#CCC 370

CC#CC(F)(F)F + ClCl (chlorine) -> FC(F)(F)C#CCCl + Cl (hydrogen chloride): ΔH -90 kJ/mol
  broken: C-H in CC#CC(F)(F)F 388, Cl-Cl in ClCl (chlorine) 242
  formed: C-Cl in FC(F)(F)C#CCCl 289, H-Cl in Cl (hydrogen chloride) 431

CC#CC1CO1 (propynyloxirane) + Cl (hydrogen chloride) -> CC#CC1(Cl)CO1 + [H][H] (hydrogen): ΔH 66 kJ/mol
  broken: C-H in CC#CC1CO1 (propynyloxirane) 407, Cl-H in Cl (hydrogen chloride) 431
  formed: C-Cl in CC#CC1(Cl)CO1 337, H-H in [H][H] (hydrogen) 435

CC#CC=O + ClCl (chlorine) -> Cl (hydrogen chloride) + CC#CC(=O)Cl: ΔH -156 kJ/mol
  broken: H-C in CC#CC=O 367, Cl-Cl in ClCl (chlorine) 242
  formed: H-Cl in Cl (hydrogen chloride) 431, C-Cl in CC#CC(=O)Cl 334